Bond dissociation enthalpies, calculated (isolated molecules, 298.15 K, some bonds left out, from a machine-learned potential, ±1.8 kJ/mol):

O=C([SiH3])C[SiH3]:

bond: radicals formed; bond dissociation enthalpy (kJ/mol)
- C-Si: O=[C]C[SiH3] + [SiH3]; 294
- C-C: O=[C][SiH3] + [CH2][SiH3]; 310
- C-Si: [CH2]C(=O)[SiH3] + [SiH3]; 338
- Si-H: O=C([SiH2])C[SiH3] + hydrogen atom ([H]); 372
- C-H: O=C([SiH3])[CH][SiH3] + hydrogen atom ([H]); 390
- Si-H: O=C([SiH3])C[SiH2] + hydrogen atom ([H]); 384

O=CC(=O)CCl:

- C-C: formyl radical ([CH]=O) + O=[C]CCl; 296
- C-C: O=[C]C=O + [CH2]Cl; 325
- C-Cl: [CH2]C(=O)C=O + chlorine atom ([Cl]); 305
- C-H: O=[C]C(=O)CCl + hydrogen atom ([H]); 362
- C-H: O=CC(=O)[CH]Cl + hydrogen atom ([H]); 367

O=CC(=O)CF:

- C-C: formyl radical ([CH]=O) + O=[C]CF; 298
- C-C: O=[C]C=O + [CH2]F; 335
- C-F: [CH2]C(=O)C=O + fluorine atom ([F]); 419
- C-H: O=[C]C(=O)CF + hydrogen atom ([H]); 365
- C-H: O=CC(=O)[CH]F + hydrogen atom ([H]); 372

O=CCB(O)O:

- C-C: formyl radical ([CH]=O) + [CH2]B(O)O; 350
- C-B: [CH2]C=O + O[B]O; 423
- B-O: O=CC[B]O + hydroxyl radical ([OH]); 647
- C-H: O=[C]CB(O)O + hydrogen atom ([H]); 378
- C-H: O=C[CH]B(O)O + hydrogen atom ([H]); 381
- O-H: [O]B(O)CC=O + hydrogen atom ([H]); 488

O=CCBr:

- C-C: formyl radical ([CH]=O) + [CH2]Br; 338
- C-Br: [CH2]C=O + bromine atom ([Br]); 256
- C-H: O=[C]CBr + hydrogen atom ([H]); 371
- C-H: O=C[CH]Br + hydrogen atom ([H]); 379

O=CCC(=O)Br:

- C-C: formyl radical ([CH]=O) + [CH2]C(=O)Br; 316
- C-Br: O=[C]CC=O + bromine atom ([Br]); 285
- C-H: O=[C]CC(=O)Br + hydrogen atom ([H]); 377
- C-H: O=C[CH]C(=O)Br + hydrogen atom ([H]); 380

O=CCC(=O)C(=O)O:

- C-C: formyl radical ([CH]=O) + [CH2]C(=O)C(=O)O; 308
- C-C: [CH2]C=O + O=[C]C(=O)O; 328
- C-C: O=[C]CC=O + O=[C]O; 338
- C-O: O=[C]C(=O)CC=O + hydroxyl radical ([OH]); 445
- C-H: O=[C]CC(=O)C(=O)O + hydrogen atom ([H]); 376
- C-H: O=C[CH]C(=O)C(=O)O + hydrogen atom ([H]); 377

O=CCC(=O)CF:

- C-C: formyl radical ([CH]=O) + [CH2]C(=O)CF; 316
- C-C: [CH2]C=O + O=[C]CF; 322
- C-C: O=[C]CC=O + [CH2]F; 352
- C-F: [CH2]C(=O)CC=O + fluorine atom ([F]); 436
- C-H: O=[C]CC(=O)CF + hydrogen atom ([H]); 375
- C-H: O=C[CH]C(=O)CF + hydrogen atom ([H]); 378
- C-H: O=CCC(=O)[CH]F + hydrogen atom ([H]); 382